## Heats of reaction (computed, isolated molecules, 298.15 K, ±3 kJ/mol)

reaction: type; heat of reaction (kJ/mol); Gibbs energy of reaction (kJ/mol)
- C#CCC(=O)CC(O)C(N)O -> C#CCC(=O)C=CC(N)O + water (O): reverse of the addition of water to the C=C bond; 61; 12
- (2-oxopropyl)acetylene (C#CCC(C)=O) + C=CC(N)O -> C#CCC(=O)C=CC(N)O + methane (C): reverse of the exchange of groups with methane; -22; -9
- C#CCC(=O)C(Br)CC(N)O -> C#CCC(=O)C=CC(N)O + hydrogen bromide (Br): reverse of the addition of hydrogen bromide to the C=C bond; 60; 15
- C#CCC(=O)C=CC(N)=O + hydrogen ([H][H]) -> C#CCC(=O)C=CC(N)O: reverse of the loss of hydrogen from the alcohol; -5; 37
- C#CCC(O)CCC(=O)F -> C#CCC(O)C=CC(=O)F + hydrogen ([H][H]): reverse of the hydrogenation of the C=C bond; 126; 90
- C#CCC(O)C1CC=CCC1C(=O)F -> C#CCC(O)C=CC(=O)F + 1,3-butadiene (C=CC=C): reverse of the Diels-Alder reaction with 1,3-butadiene; 163; 99
- (2-hydroxyethyl)acetylene (C#CCCO) + CC=CC(=O)F -> C#CCC(O)C=CC(=O)F + methane (C): reverse of the exchange of groups with methane; -20; -9
- C#CCC(O)C(Cl)CC(=O)F -> C#CCC(O)C=CC(=O)F + hydrogen chloride (Cl): reverse of the addition of hydrogen chloride to the C=C bond; 57; 12
- C#CCC(=O)C=CC(=O)c1ccc(C#N)cc1 + hydrogen ([H][H]) -> C#CCC(O)C=CC(=O)c1ccc(C#N)cc1: reverse of the loss of hydrogen from the alcohol; -74; -36
- C#CCC(O)C(Br)C(Br)C(=O)c1ccc(C#N)cc1 -> C#CCC(O)C=CC(=O)c1ccc(C#N)cc1 + bromine (BrBr): reverse of the addition of bromine to the C=C bond; 99; 48
- C#CCC(O)C=CC(O)(C#N)c1ccc(C#N)cc1 -> C#CCC(O)C=CC(=O)c1ccc(C#N)cc1 + hydrogen cyanide (C#N): reverse of the addition of hydrogen cyanide to the carbonyl group; 26; -21
- C#CCC(O)CC(Cl)C(=O)c1ccc(C#N)cc1 -> C#CCC(O)C=CC(=O)c1ccc(C#N)cc1 + hydrogen chloride (Cl): reverse of the addition of hydrogen chloride to the C=C bond; 55; 8
- C=C(C)C(=O)CC(O)CO -> C=C(C)C(=O)C=CCO + water (O): reverse of the addition of water to the C=C bond; 61; 10
- C=C(C)C(=O)C(O)CCO -> C=C(C)C(=O)C=CCO + water (O): reverse of the addition of water to the C=C bond; 52; 0
- C=C(C)C(=O)C(Cl)CCO -> C=C(C)C(=O)C=CCO + hydrogen chloride (Cl): reverse of the addition of hydrogen chloride to the C=C bond; 50; 3
- C=C(C)C(C)=O + allyl alcohol (C=CCO) -> C=C(C)C(=O)C=CCO + methane (C): reverse of the exchange of groups with methane; -20; -12
- CC(CO)C(O)C=CC(=O)F -> C=C(C)C(O)C=CC(=O)F + water (O): reverse of the addition of water to the C=C bond; 36; -14
- isobutene (C=C(C)C) + O=C(F)C=CCO -> C=C(C)C(O)C=CC(=O)F + methane (C): reverse of the exchange of groups with methane; -23; -14
- CC(C)C(O)C=CC(=O)F -> C=C(C)C(O)C=CC(=O)F + hydrogen ([H][H]): reverse of the hydrogenation of the C=C bond; 120; 84
- CC(Br)(CBr)C(O)C=CC(=O)F -> C=C(C)C(O)C=CC(=O)F + bromine (BrBr): reverse of the addition of bromine to the C=C bond; 120; 67
- C=CC(C=CC(O)S(C)=O)=NC + water (O) -> C=CC(=O)C=CC(O)S(C)=O + methylamine (CN): reverse of the imine formation with methylamine; -3; -6
- C=CC(=O)CCC(O)S(C)=O -> C=CC(=O)C=CC(O)S(C)=O + hydrogen ([H][H]): reverse of the hydrogenation of the C=C bond; 121; 86
- C=CC(=O)C=CC(=O)S(C)=O + hydrogen ([H][H]) -> C=CC(=O)C=CC(O)S(C)=O: reverse of the loss of hydrogen from the alcohol; -94; -52
- C=CC(=O)C1CC=CCC1C(O)S(C)=O -> C=CC(=O)C=CC(O)S(C)=O + 1,3-butadiene (C=CC=C): reverse of the Diels-Alder reaction with 1,3-butadiene; 159; 97
- C=CC(O)C(Cl)CC(=O)C(F)(F)F -> C=CC(O)C=CC(=O)C(F)(F)F + hydrogen chloride (Cl): reverse of the addition of hydrogen chloride to the C=C bond; 57; 11
- C=CC(O)C=CC(O)C(F)(F)F -> C=CC(O)C=CC(=O)C(F)(F)F + hydrogen ([H][H]): reverse of the hydrogenation of the C=O bond; 80; 44
- CCC(O)C=CC(=O)C(F)(F)F -> C=CC(O)C=CC(=O)C(F)(F)F + hydrogen ([H][H]): reverse of the hydrogenation of the C=C bond; 130; 94
- C=CC(=O)C(F)(F)F + C=CC(C)O -> C=CC(O)C=CC(=O)C(F)(F)F + methane (C): reverse of the exchange of groups with methane; -21; -11
- propene (C=CC) + CS(=O)C(=O)C=CCO -> C=CC(O)C=CC(=O)S(C)=O + methane (C): reverse of the exchange of groups with methane; -19; -10
- CS(=O)C(=O)C=CC(O)C(Br)CBr -> C=CC(O)C=CC(=O)S(C)=O + bromine (BrBr): reverse of the addition of bromine to the C=C bond; 116; 69
- C=CC(O)C(Br)C(Br)C(=O)S(C)=O -> C=CC(O)C=CC(=O)S(C)=O + bromine (BrBr): reverse of the addition of bromine to the C=C bond; 90; 43
- C=CC(O)CCC(=O)S(C)=O -> C=CC(O)C=CC(=O)S(C)=O + hydrogen ([H][H]): reverse of the hydrogenation of the C=C bond; 137; 98